Geometry, computed (gas phase, Å, at the energy minimum)

17
C6H7ClO3
C 1.151 0.865 0.748
O 1.503 0.942 -1.607
H -2.022 -2.532 -1.147
H -3.073 -1.645 -0.008
O 1.127 0.092 1.672
C 1.010 0.339 -0.684
H 0.262 -1.275 -1.859
C -1.182 -0.728 -0.362
H -1.667 -2.569 0.573
C -2.053 -1.942 -0.231
H 0.707 -1.729 -0.204
H 0.447 2.838 0.449
C 1.338 2.357 0.850
O -1.572 0.393 -0.120
H 2.186 2.656 0.239
Cl 1.587 2.891 2.508
C 0.249 -0.953 -0.819
SMILES: CC(=O)CC(=O)C(=O)CCl